Reaction energies, computed (isolated molecules, 298.15 K, machine-learned potential, ±2 kJ/mol)

reaction: reaction enthalpy (kJ/mol)
CCC(C)(C)N + chlorine, ClCl -> CCC(C)(N)CCl + hydrogen chloride, Cl: -123.9
CCC(C)(C)N + methane, C -> CC(C)N + propane, CCC: 21.5
CCC(C)(C)N + chlorine, ClCl -> CC(C)(N)CCCl + hydrogen chloride, Cl: -121.7
CCC(C)(C)N + methane, C -> ethane, CC + CC(C)(C)N: 7.4